# Vibrations of CC(=O)CCCCNC(C)=O, C8H15NO2 (computed, isolated molecules, harmonic)

Vibrational wavenumbers, cm⁻¹: 30, 49, 56, 66, 84, 105, 139, 170, 207, 238, 283, 311, 392, 434, 473, 495, 532, 607, 628, 656, 735, 796, 828, 890, 938, 976, 983, 1010, 1021, 1062, 1079, 1103, 1120, 1154, 1200, 1223, 1240, 1281, 1302, 1334, 1349, 1386, 1388, 1406, 1412, 1417, 1455, 1474, 1483, 1486, 1493, 1497, 1503, 1528, 1574, 1738, 1762, 3024, 3038, 3041, 3046, 3053, 3055, 3065, 3078, 3084, 3104, 3116, 3142, 3144, 3165, 3587
Zero-point energy: 6.158 eV
Entropy at 298.15 K (vibrations below 60 cm^-1 counted as 60): 484.8 J/(mol K)
Rotational constants (GHz): 1.909, 0.543, 0.448